# Heats of reaction (calculated, gas phase, 298.15 K, machine-learned potential, ±0.04 eV)

| reaction | type | ΔH (eV) | Gibbs energy of reaction (eV) | log10 K |
| --- | --- | --- | --- | --- |
| CN(C)c1ccc2ccoc2c1 + O[N+](=O)[O-] (nitric acid) = CN(C)c1ccc2c([N+](=O)[O-])coc2c1 + O (water) | nitration of the aromatic ring with nitric acid | -1.232 | -1.180 | 20.0 |
| COC(=O)c1cc2ccc(C(C)=O)cc2o1 + NO (hydroxylamine) = COC(=O)c1cc2ccc(C(C)=NO)cc2o1 + O (water) | oxime formation | -0.430 | -0.360 | 6.1 |
| COC(=O)c1cc2ccc(C(N)=O)cc2o1 + C (methane) = COC(=O)c1cc2ccc(C)cc2o1 + NC=O (formamide) | exchange of groups with methane | 0.345 | 0.203 | -3.4 |
| COC(=O)c1cc2ccc(C)cc2o1 + O[N+](=O)[O-] (nitric acid) = COC(=O)c1cc2cc([N+](=O)[O-])c(C)cc2o1 + O (water) | nitration of the aromatic ring with nitric acid | -1.208 | -1.107 | 18.7 |
| COC(=O)c1cc2ccc(C3CC3)cc2o1 + [H][H] (hydrogen) = COC(=O)c1cc2ccc(C(C)C)cc2o1 | opening of the three-membered ring with hydrogen | -1.595 | -1.256 | 21.2 |
| COC(=O)c1cc2ccc(C=O)cc2o1 + ClCl (chlorine) = COC(=O)c1cc2cc(Cl)c(C=O)cc2o1 + Cl (hydrogen chloride) | chlorination of the aromatic ring | -1.141 | -1.119 | 18.9 |